# Geometry, calculated (gas phase, Å, at the energy minimum)

28
C12H14O2
C 2.1553 0.7539 -1.2392
H -2.5388 1.5890 0.8021
C -0.8162 -2.6292 -0.6242
O 3.1900 1.3945 -1.8223
C -1.8810 -0.4366 0.7357
C -0.3207 -1.3464 -0.8899
C -1.8051 -2.8198 0.3293
C -1.4749 1.1609 2.6241
H 2.3571 -0.5025 -2.9721
H -1.8629 2.0267 3.1595
H 2.9443 3.2424 -0.9107
H 4.0569 2.1383 -0.0895
H -2.1711 -3.8155 0.5362
C 1.7262 -0.3606 -2.1061
H -3.4000 0.5162 1.8913
C 3.7103 2.4856 -1.0593
H -0.4888 1.4091 2.2326
H -1.3551 0.3437 3.3349
H 4.5334 2.8824 -1.6421
C 0.7201 -1.2338 -1.9182
C -2.3323 -1.7269 1.0094
H -0.5210 0.7372 -0.4211
H -3.1094 -1.8746 1.7485
O 1.7151 1.0770 -0.1624
C -0.8767 -0.2597 -0.2126
C -2.4133 0.7511 1.4898
H 0.6728 -2.0261 -2.6588
H -0.4143 -3.4762 -1.1649

Structure: CCc1cccc(/C=C\C(=O)OC)c1

20
C6H11NO2
H -0.3583 1.4777 -1.3279
H -1.7477 0.1368 0.2069
H 1.3865 0.8591 3.9022
H -1.1270 0.1327 -3.1406
H 1.0433 2.1560 2.7216
N 0.2803 -0.2134 -0.2439
O 0.6069 0.7412 0.7839
C -1.4141 -1.2496 -1.4421
H 2.5981 1.3222 2.7022
H -1.1120 -1.4425 0.7373
O 0.9627 -1.0233 2.1550
H 1.2122 0.8095 -1.8260
C 1.0125 0.1543 1.9377
H -1.1471 -2.3013 -1.5052
C 0.2121 0.5548 -1.4853
C -0.5372 -0.4076 -2.4042
C -1.0892 -0.7005 -0.0541
C 1.5311 1.1996 2.8826
H 0.1622 -1.0452 -2.9390
H -2.4751 -1.1605 -1.6613

Structure: CC(=O)ON1CCCC1

28
C12H15N
C -1.2648 -0.1391 0.9703
H -0.1502 0.2823 3.3509
C -0.1473 -0.8833 0.2586
C -0.9259 -1.9099 -0.5915
H 3.1633 2.2848 -2.5822
H 0.4541 -1.4077 1.0100
H -0.3691 -2.8331 -0.7427
H -3.0892 -2.2975 -0.5516
C 2.5018 1.6477 -2.0127
N 0.0219 1.0679 2.7365
C 1.1239 1.7253 -2.1983
H -0.7312 1.9250 1.0132
C 2.1623 -0.0678 -0.3557
H 2.5699 -0.7677 0.3636
H -3.3300 -0.5177 1.3858
H 4.0876 0.6826 -0.9365
H 0.9218 0.9082 2.3012
H 0.7136 2.4263 -2.9116
C -1.0226 1.1394 1.7124
H -2.2264 -2.9574 0.8262
H -0.7979 0.9778 -1.6073
C -2.4114 -0.8225 0.9017
H -1.1136 -1.4704 -1.5720
C 3.0196 0.7488 -1.0891
C 0.7823 -0.0020 -0.5348
C 0.2738 0.9080 -1.4650
H -1.9511 1.4613 2.1847
C -2.2650 -2.1094 0.1362

Structure: NCC1=CCC[C@H]1c1ccccc1

13
C4H7NO
H -0.8545 -0.4168 3.0721
H 1.1859 0.9677 -2.2416
N 1.1658 -0.0219 -2.0310
H 0.5311 -0.8058 1.9222
O -1.2737 0.9494 -1.1356
C -1.1019 0.2537 1.0908
C 0.7582 -0.2076 -0.6554
H 0.4546 -0.4024 -2.6425
H -2.0726 0.7014 1.2601
C -0.6009 0.3815 -0.2977
H 1.5080 0.2303 0.0062
H 0.7386 -1.2747 -0.4250
C -0.4386 -0.3547 2.0773

Structure: C=CC(=O)CN

14
C5H4BrF3O
F 2.8764 -1.1040 -1.1616
H -2.8534 0.1978 1.9799
H -1.9982 -0.4049 -0.9167
F 3.9442 0.3687 -0.0064
C -1.8562 -0.1468 0.1255
C 2.8135 0.1177 -0.6306
C 0.5408 -0.0046 -0.2260
H -0.3431 0.3521 1.6302
O 1.8115 0.2311 0.2646
C -2.9154 -0.0548 0.9326
H 0.4721 -0.2600 -1.2733
Br -4.6674 -0.3572 0.3323
C -0.5056 0.0899 0.5930
F 2.6810 0.9750 -1.6435

Structure: FC(F)(F)O/C=C/C=C/Br

14
C5H4BrF3O
C -0.3725 -0.6677 0.1183
H 0.5114 -3.4715 1.9507
H -1.3430 -0.9440 -0.2697
F 0.2379 3.2692 -0.1143
C 0.3477 -1.6003 0.9561
F -0.7897 3.2743 -2.0082
C 0.1410 0.5249 -0.1813
Br -1.7130 -3.5618 0.7971
C 0.0131 2.5785 -1.2329
C -0.0675 -2.8166 1.3213
O -0.5746 1.3902 -0.9855
H 1.1015 0.8799 0.1636
H 1.3181 -1.2936 1.3301
F 1.1896 2.4383 -1.8454

Structure: FC(F)(F)O/C=C/C=C\Br